**Calculated deprotonation enthalpies of Cc1nncnc1C(=O)c1cnnnc1NN (isolated molecules, 298.15 K, ±0.6 kcal/mol)**

| ion formed | atom | deprotonation enthalpy (kcal/mol) |
| --- | --- | --- |
| Cc1nncnc1C(=O)c1cnnnc1[N-]N | N | 325.1 |
| Cc1nncnc1C(=O)c1cnnnc1N[NH-] | N | 336.1 |